Calculated acidities (gas phase, 298.15 K, machine-learned potential, ±0.02 eV)

O=C(Cl)C=CC(O)c1cccs1

ion formed                atom  deprotonation enthalpy (eV)
O=C(Cl)C=CC([O-])c1cccs1  O     15.177

O=C1CC(C(=O)O)CN1

ion formed             atom  deprotonation enthalpy (eV)
O=C1CC(C(=O)[O-])CN1   O     14.537
O=C1CC(C(=O)O)C[N-]1   N     15.034
O=C1[CH-]C(C(=O)O)CN1  C     15.475
O=C1C[C-](C(=O)O)CN1   C     15.500

CC(=O)NCCCCCC(F)(F)F

ion formed                 atom  deprotonation enthalpy (eV)
CC(=O)[N-]CCCCCC(F)(F)F    N     15.361
[CH2-]C(=O)NCCCCCC(F)(F)F  C     16.098